## Vibrations (calculated, gas phase, harmonic)

### CCO[C@H]1CCNC[C@@H]1N(C)CN, C9H21N3O

Harmonic vibrations (cm^-1): 38, 50, 78, 98, 124, 145, 186, 216, 242, 258, 274, 287, 292, 329, 353, 379, 402, 459, 474, 492, 542, 590, 595, 801, 810, 822, 858, 890, 910, 920, 928, 950, 997, 1023, 1061, 1078, 1102, 1107, 1120, 1134, 1144, 1156, 1166, 1176, 1185, 1189, 1200, 1225, 1268, 1291, 1307, 1324, 1342, 1345, 1351, 1369, 1389, 1397, 1407, 1413, 1416, 1429, 1444, 1455, 1481, 1488, 1493, 1494, 1495, 1503, 1508, 1513, 1528, 1534, 1683, 2928, 2933, 2960, 2974, 2988, 3031, 3043, 3047, 3048, 3051, 3061, 3087, 3098, 3099, 3105, 3107, 3128, 3132, 3500, 3539, 3584
Zero-point energy: 8.491 eV
Entropy at 298.15 K (vibrations below 60 cm^-1 counted as 60): 494.9 J/(mol K)
Rotational constants (GHz): 0.922, 0.669, 0.446

### CCO[C@H]1CCO[C@H](NO)[C@]([P@](C)CC)(S(=O)(=O)CCl)[C@@H]1CO, C13H27ClNO6PS

Harmonic vibrations (cm^-1): 40, 47, 53, 60, 66, 73, 85, 88, 107, 116, 126, 136, 148, 158, 183, 199, 204, 220, 225, 240, 250, 255, 262, 276, 281, 287, 295, 303, 308, 318, 333, 340, 357, 379, 395, 402, 447, 473, 494, 510, 526, 559, 572, 629, 640, 665, 692, 727, 752, 761, 819, 825, 830, 857, 871, 883, 896, 900, 907, 928, 946, 964, 1001, 1012, 1025, 1035, 1042, 1051, 1057, 1076, 1086, 1108, 1122, 1131, 1145, 1150, 1152, 1168, 1181, 1186, 1191, 1231, 1263, 1269, 1273, 1279, 1292, 1294, 1309, 1316, 1327, 1342, 1349, 1359, 1368, 1380, 1392, 1404, 1411, 1415, 1416, 1425, 1440, 1445, 1456, 1471, 1481, 1488, 1495, 1497, 1502, 1507, 1509, 1516, 1518, 1534, 1538, 2996, 3024, 3026, 3030, 3034, 3036, 3038, 3042, 3047, 3049, 3057, 3061, 3082, 3085, 3096, 3110, 3115, 3121, 3128, 3130, 3134, 3156, 3184, 3195, 3466, 3792, 3831
Zero-point energy: 11.356 eV
Entropy at 298.15 K (vibrations below 60 cm^-1 counted as 60): 730.0 J/(mol K)
Rotational constants (GHz): 0.277, 0.168, 0.159

### CCO[C@H]1CCO[C@H](NO)[C@]([P@@](C)CC)(S(=O)(=O)CCl)[C@@H]1CO, C13H27ClNO6PS

Harmonic vibrations (cm^-1): 23, 42, 51, 62, 68, 84, 90, 104, 110, 126, 145, 152, 156, 166, 181, 194, 197, 211, 216, 223, 232, 236, 252, 260, 268, 269, 286, 303, 311, 321, 334, 354, 364, 380, 408, 436, 472, 497, 500, 509, 562, 574, 602, 635, 653, 673, 699, 713, 749, 760, 808, 814, 826, 836, 859, 897, 899, 912, 916, 921, 926, 970, 988, 998, 1028, 1030, 1038, 1050, 1067, 1081, 1091, 1103, 1116, 1131, 1133, 1150, 1153, 1164, 1172, 1190, 1200, 1218, 1256, 1271, 1277, 1288, 1303, 1308, 1313, 1323, 1329, 1335, 1352, 1364, 1392, 1399, 1408, 1412, 1417, 1425, 1426, 1457, 1458, 1461, 1466, 1473, 1481, 1485, 1494, 1494, 1496, 1506, 1509, 1510, 1511, 1516, 1535, 3000, 3036, 3037, 3039, 3040, 3046, 3048, 3063, 3066, 3071, 3075, 3078, 3095, 3107, 3117, 3120, 3121, 3122, 3129, 3133, 3134, 3141, 3148, 3213, 3480, 3694, 3782
Zero-point energy: 11.375 eV
Entropy at 298.15 K (vibrations below 60 cm^-1 counted as 60): 725.2 J/(mol K)
Rotational constants (GHz): 0.264, 0.165, 0.160

### CCO[C@H]1CCO[C@H](S)N1[C@](C)(O)C(N)=O, C9H18N2O4S

Harmonic vibrations (cm^-1): 46, 65, 72, 76, 105, 114, 150, 183, 190, 237, 254, 257, 271, 292, 308, 336, 345, 355, 388, 392, 419, 453, 490, 508, 527, 539, 551, 571, 595, 658, 681, 732, 771, 788, 801, 848, 868, 901, 919, 937, 956, 1003, 1031, 1054, 1105, 1111, 1117, 1126, 1129, 1147, 1165, 1181, 1204, 1216, 1230, 1257, 1293, 1319, 1338, 1352, 1368, 1377, 1400, 1408, 1414, 1419, 1430, 1433, 1447, 1473, 1498, 1500, 1506, 1512, 1517, 1520, 1621, 1766, 2689, 3032, 3034, 3038, 3040, 3051, 3075, 3103, 3120, 3121, 3129, 3131, 3136, 3144, 3170, 3576, 3642, 3701
Zero-point energy: 7.741 eV
Entropy at 298.15 K (vibrations below 60 cm^-1 counted as 60): 544.2 J/(mol K)
Rotational constants (GHz): 0.583, 0.465, 0.352

### CCO[C@H]1CCO[C@H](S)N1[C@@](C)(O)C(N)=O, C9H18N2O4S

Harmonic vibrations (cm^-1): 33, 60, 65, 107, 114, 127, 171, 187, 211, 213, 242, 270, 276, 299, 319, 348, 359, 361, 366, 387, 425, 440, 466, 486, 504, 513, 563, 598, 626, 667, 718, 728, 777, 809, 834, 856, 871, 895, 914, 935, 979, 995, 1008, 1031, 1074, 1087, 1104, 1109, 1113, 1131, 1134, 1161, 1200, 1209, 1226, 1261, 1284, 1334, 1351, 1376, 1379, 1388, 1392, 1398, 1408, 1421, 1424, 1428, 1438, 1474, 1496, 1498, 1506, 1513, 1518, 1523, 1598, 1760, 2701, 3041, 3042, 3048, 3056, 3058, 3091, 3102, 3112, 3115, 3122, 3127, 3131, 3142, 3154, 3596, 3708, 3736
Zero-point energy: 7.746 eV
Entropy at 298.15 K (vibrations below 60 cm^-1 counted as 60): 539.7 J/(mol K)
Rotational constants (GHz): 0.614, 0.430, 0.363

### CCO[C@H]1CCO[C@@H](S)N1[C@](C)(O)C(N)=O, C9H18N2O4S

Harmonic vibrations (cm^-1): 35, 45, 71, 77, 98, 119, 164, 181, 187, 220, 234, 252, 256, 269, 295, 302, 313, 349, 383, 400, 427, 436, 498, 514, 519, 534, 547, 559, 580, 650, 706, 746, 765, 780, 826, 843, 872, 906, 926, 936, 955, 1018, 1040, 1068, 1089, 1115, 1125, 1130, 1152, 1167, 1173, 1182, 1191, 1221, 1225, 1273, 1281, 1308, 1310, 1342, 1353, 1382, 1391, 1408, 1412, 1421, 1426, 1444, 1460, 1492, 1494, 1501, 1511, 1518, 1519, 1531, 1623, 1762, 2685, 2998, 3014, 3046, 3049, 3053, 3055, 3066, 3109, 3127, 3129, 3136, 3138, 3147, 3174, 3575, 3653, 3701
Zero-point energy: 7.730 eV
Entropy at 298.15 K (vibrations below 60 cm^-1 counted as 60): 548.7 J/(mol K)
Rotational constants (GHz): 0.670, 0.419, 0.331